Calculated enthalpies of homolysis of Nc1ccc2cc([N+](=O)[O-])oc2c1 (isolated molecules, 298.15 K, ±0.02 eV)

bond: radicals formed | enthalpy of homolysis (eV)
C-H: Nc1ccc2[c]c([N+](=O)[O-])oc2c1 + [H] | 5.286
C-H: Nc1[c]c2oc([N+](=O)[O-])cc2cc1 + [H] | 5.057
C-H: Nc1[c]cc2cc([N+](=O)[O-])oc2c1 + [H] | 4.944
C-H: Nc1c[c]c2cc([N+](=O)[O-])oc2c1 + [H] | 4.943
C-N: [NH2] + O=[N+]([O-])c1cc2cc[c]cc2o1 | 4.565
N-H: [NH]c1ccc2cc([N+](=O)[O-])oc2c1 + [H] | 3.937
C-N: Nc1ccc2c[c]oc2c1 + O=[N+][O-] | 3.300